# Reaction enthalpies from bond strengths (computed, isolated molecules, 298.15 K, bond dissociation enthalpies in kJ/mol, machine-learned potential, ±2 kJ/mol)

OCc1cncc(Cl)c1 + methane, C → CCc1cncc(Cl)c1 + water, O: ΔH -44.7 kJ/mol
  broken: C-O in OCc1cncc(Cl)c1 340.0, C-H in methane, C 438.0
  formed: C-C in CCc1cncc(Cl)c1 326.3, O-H in water, O 496.4